Computed geometry (isolated molecules, Å, at the energy minimum):

C[S@@](=O)CC[C@H](Cl)CF, C5H10ClFOS

Rotational constants (GHz): 2.114, 0.594, 0.554

19
C5H10ClFOS
H 0.1834 1.5259 1.4128
C 0.5620 -0.6688 -0.4683
H 1.2450 -1.3661 -0.9566
S 0.5938 0.8485 -1.4436
H -0.9001 -0.3752 -2.8312
C 0.1190 0.5043 1.7774
C -1.3382 0.1139 1.7737
H 1.0267 -1.3990 1.4800
H 2.0260 -0.0442 0.9844
H -0.0304 0.9130 -3.7055
F -1.4761 -1.2451 2.0191
H -0.4519 -1.0679 -0.5269
H -1.7626 0.3304 0.7944
O -0.5429 1.6839 -0.9717
Cl 0.7441 0.5353 3.4600
H 0.8133 -0.6107 -3.3257
H -1.8849 0.6540 2.5429
C 1.0088 -0.4358 0.9714
C 0.0651 0.1034 -2.9867

C[S@@](=O)CCC(Cl)Cl, C4H8Cl2OS

Rotational constants (GHz): 2.131, 0.615, 0.554

16
C4H8Cl2OS
H 0.9324 -0.3799 -1.8876
C 1.3560 0.7257 -0.0640
H -2.4434 -2.1291 1.3269
Cl 0.2781 1.8236 -2.3019
H 2.0948 0.0191 0.3197
H -0.0024 0.8635 1.6161
C -2.0393 -1.1235 1.2477
S -0.3385 -1.2868 0.7041
H -0.8048 0.9536 0.0301
O -0.3800 -1.8051 -0.6872
Cl 2.9693 0.7336 -2.2186
H -2.5914 -0.5538 0.5027
C 1.3234 0.5804 -1.5747
H 1.7081 1.7291 0.1734
C 0.0019 0.4835 0.5934
H -2.0642 -0.6337 2.2198

C[S@@](=O)CC[C@@H](Cl)[Si](C)(C)C, C7H17ClOSSi

Rotational constants (GHz): 1.197, 0.330, 0.287

28
C7H17ClOSSi
H -0.0978 2.7203 -1.1529
H 1.7107 1.1445 2.3568
H 3.6322 0.6272 -1.4426
H 1.4937 3.4620 -1.2789
S -3.2207 -1.3785 0.3192
H 1.9470 2.8004 1.8068
C -1.4934 -1.5944 -0.1517
C 0.7175 -0.3517 -0.3091
H -3.0143 -3.6591 0.9612
H 0.3296 2.1049 1.8259
H -3.5378 -3.4914 -0.7504
H -1.0628 -2.3209 0.5414
H 4.0298 1.9071 -0.2927
C -0.7786 -0.2567 -0.0560
C 1.3792 1.8857 1.6281
C 0.9560 2.5150 -1.3442
H -1.4673 -1.9934 -1.1663
Cl 1.0228 -0.9819 -1.9806
H 3.8575 0.2441 0.2646
H -0.9268 0.1416 0.9511
H -1.2260 0.4516 -0.7571
O -3.2169 -0.9799 1.7489
C -3.6542 -3.1189 0.2660
H 1.0501 2.1437 -2.3647
H 1.1544 -1.1031 0.3518
H -4.6928 -3.1964 0.5758
C 3.4599 0.9867 -0.4286
Si 1.6489 1.2918 -0.1218

C[S@@](=O)CC[C@H](Cl)[Si](C)(C)C, C7H17ClOSSi

Rotational constants (GHz): 1.153, 0.382, 0.334

28
C7H17ClOSSi
H 2.9986 -2.2180 -0.6008
C -0.6126 -2.4289 1.1339
H -1.7712 4.5101 0.6530
H 2.3120 -3.6060 0.2472
H 0.6500 -2.1296 -2.6675
H 0.0300 -3.5996 -1.9137
H -0.6005 -3.5136 1.2523
H -0.3461 -1.9872 2.0951
H -0.0322 4.8209 0.3196
C 2.2969 -2.5175 0.1769
O -1.5147 2.1058 2.0841
C -0.7528 4.4064 1.0229
H -1.0152 -2.1928 -2.0828
H 2.6548 -2.1163 1.1261
C 0.6089 -0.0111 -0.2137
C 0.0074 -2.5095 -1.8732
C -0.7296 0.6421 -0.5238
H 0.9845 0.3444 0.7479
Cl 1.8492 0.5380 -1.4153
H -1.4663 0.2605 0.1881
C -0.7264 2.1615 -0.4327
H -1.7028 2.5690 -0.6990
H -1.6366 -2.1327 0.9049
H 0.0464 2.6026 -1.0633
S -0.4032 2.6649 1.2727
H -0.6530 4.8928 1.9895
Si 0.5796 -1.9074 -0.2046
H -1.0553 0.3511 -1.5237

C[S@@](=O)CC[C@H](Cl)c1ccc(C#N)cc1, C11H12ClNOS

Rotational constants (GHz): 0.617, 0.300, 0.225

27
C11H12ClNOS
H 1.8471 0.7862 2.7011
H 3.2959 -0.2459 -3.2465
C -0.7433 -0.5527 0.9599
H 2.4475 0.8559 -2.1291
Cl -2.4320 -2.6067 0.3841
S 1.2839 -1.1888 -2.4846
C -1.7622 0.2868 1.4120
H 1.8952 0.6876 -3.8320
H -2.2759 1.9475 2.6734
H -1.4965 -1.8492 -2.1490
H -0.4546 0.3395 -2.9147
C -0.1825 1.4791 2.7804
N 0.3374 3.3741 4.4720
O 1.8709 -1.7427 -1.2356
C 2.3337 0.1801 -2.9747
C 0.5573 -0.3687 1.4267
H 1.3475 -1.0072 1.0558
H 0.2112 0.5558 -1.2791
C -1.2780 -1.0300 -1.4622
H -2.1753 -0.4116 -1.4030
C -0.1362 -0.1786 -2.0083
C -1.0056 -1.6126 -0.0752
C 0.1049 2.5263 3.7178
C -1.4888 1.2993 2.3173
H -2.7766 0.1321 1.0701
C 0.8408 0.6429 2.3352
H -0.1659 -2.2986 -0.1116

C[S@@](=O)CC[C@@H](Cl)c1ccc(F)cc1, C10H12ClFOS

Rotational constants (GHz): 0.764, 0.333, 0.262

26
C10H12ClFOS
H 0.4993 -2.8357 0.3358
H 0.0929 0.4526 2.5437
H 0.5387 -0.2547 -3.8848
H -0.5344 -1.0368 1.8750
H 0.0414 2.6031 2.6542
F -0.0631 -2.7538 -4.1096
H -0.0421 -3.9469 -1.8263
C 0.4917 -2.2622 -0.5814
C 0.5289 -0.7996 -2.9526
C 0.2200 -2.1456 -2.9457
C 0.1953 -2.8945 -1.7813
C 1.0698 -0.1882 0.7446
Cl 2.2946 -1.0735 1.7292
O 0.2180 2.6164 -0.1247
H -1.5425 0.2461 -0.0518
C -0.8633 3.0378 2.2362
H 1.5038 0.7844 0.5414
H -0.7532 4.1168 2.1674
H 1.0490 0.8774 -1.7145
H -2.2389 0.6434 1.5176
C -1.3265 0.6933 0.9195
C -0.1807 -0.0380 1.6102
S -1.0942 2.4521 0.5553
H -1.7380 2.7900 2.8352
C 0.8084 -0.9038 -0.5511
C 0.8249 -0.1803 -1.7415